Computed reaction energies (isolated molecules, 298.15 K, machine-learned potential, ±0.03 eV):

reaction: type, ΔH (eV), ΔG (eV)
CC(=O)OC1CCN(N)CC1 + ClCl -> NN1CCC(OC(=O)CCl)CC1 + Cl: chlorination of a saturated carbon, -0.998, -0.958